Vibrations, computed (gas phase, harmonic)

CN(C(=O)O)c1ccc([N+](=O)[O-])cc1, C8H8N2O4

Frequencies (harmonic, cm-1): 43, 59, 69, 92, 154, 180, 188, 250, 282, 337, 385, 421, 430, 497, 510, 532, 557, 616, 641, 656, 704, 760, 769, 783, 836, 869, 872, 952, 980, 995, 1032, 1130, 1134, 1142, 1158, 1174, 1208, 1245, 1333, 1343, 1349, 1386, 1429, 1458, 1485, 1509, 1533, 1545, 1583, 1648, 1656, 1799, 3048, 3133, 3188, 3216, 3233, 3238, 3256, 3806
Zero-point energy: 430 kJ/mol
Entropy at 298.15 K (vibrations below 60 cm^-1 counted as 60): 463.0 J/(mol K)
Rotational constants (GHz): 2.062, 0.331, 0.292

CC(C)[C@@H]1COC(=O)[C@@H]1Cl, C7H11ClO2

Frequencies (harmonic, cm-1): 78, 84, 146, 173, 194, 227, 237, 253, 317, 372, 404, 459, 536, 620, 689, 695, 792, 864, 894, 922, 936, 978, 993, 1046, 1073, 1095, 1157, 1190, 1204, 1213, 1241, 1249, 1278, 1304, 1336, 1366, 1391, 1410, 1418, 1426, 1494, 1503, 1514, 1520, 1525, 1858, 3008, 3029, 3031, 3053, 3062, 3102, 3107, 3116, 3119, 3146, 3163
Zero-point energy: 458 kJ/mol
Entropy at 298.15 K (vibrations below 60 cm^-1 counted as 60): 414.9 J/(mol K)
Rotational constants (GHz): 1.718, 0.876, 0.693

c1cc(C2COOC2)ccn1, C8H9NO2

Frequencies (harmonic, cm-1): 47, 68, 123, 222, 302, 326, 371, 385, 552, 568, 664, 678, 731, 765, 795, 828, 836, 891, 950, 971, 983, 992, 1007, 1008, 1046, 1072, 1086, 1093, 1112, 1228, 1243, 1245, 1246, 1267, 1288, 1327, 1357, 1377, 1399, 1450, 1499, 1508, 1532, 1611, 1648, 3051, 3052, 3088, 3131, 3133, 3170, 3172, 3188, 3190
Zero-point energy: 424 kJ/mol
Entropy at 298.15 K (vibrations below 60 cm^-1 counted as 60): 391.7 J/(mol K)
Rotational constants (GHz): 3.010, 0.667, 0.623